**Reaction enthalpies from bond strengths, calculated (gas phase, 298.15 K, bond dissociation enthalpies in kJ/mol, from a machine-learned potential, ±2 kJ/mol)**

O=C(S)CCc1ccccc1 + F → FCCc1ccccc1 + O=CS
Broken: C-C in O=C(S)CCc1ccccc1 344, F-H in F 570
Formed: C-F in FCCc1ccccc1 475, C-H in O=CS 362
ΔH = 914 - 837 = 77 kJ/mol